Calculated positions (bohr) and forces (hartree/bohr, ±0.00018), distorted molecules. Atoms in the order of the SMILES, hydrogens last

# C=CCCC(=N)OCNC(C)=O

Energy above the relaxed shape: 0.2904 hartree

C1: at (-0.875, -3.781, 1.273); force (-0.0394, 0.0443, 0.0709)
C2: at (0.059, -2.534, 3.469); force (0.1243, -0.0504, -0.2782)
C3: at (2.829, -1.812, 3.290); force (-0.0053, -0.0006, 0.0791)
C4: at (2.840, 1.091, 3.765); force (0.1477, -0.0612, -0.0638)
C5: at (1.574, 2.168, 1.723); force (-0.0474, 0.1057, -0.1125)
N6: at (-0.232, 3.907, 1.739); force (0.0563, -0.0691, -0.0777)
O7: at (2.548, 1.777, -0.991); force (0.0175, -0.0666, 0.1727)
C8: at (1.014, 2.730, -2.643); force (0.1160, 0.0534, -0.1454)
N9: at (-1.308, 1.919, -3.193); force (-0.0625, 0.0378, 0.0521)
C10: at (-1.947, -0.268, -3.991); force (0.3229, -0.0458, -0.1177)
C11: at (-4.146, -1.109, -4.113); force (-0.2865, -0.1259, 0.0929)
O12: at (-0.122, -1.600, -5.293); force (-0.0710, 0.0455, 0.0601)
H13: at (-2.987, -4.081, 1.328); force (0.0252, -0.0081, -0.0028)
H14: at (-0.008, -3.963, -0.534); force (0.0129, 0.0023, -0.0066)
H15: at (-0.790, -2.735, 4.918); force (-0.1116, -0.0099, 0.1921)
H16: at (4.008, -2.776, 4.808); force (-0.0188, 0.0140, -0.0061)
H17: at (3.876, -2.429, 1.708); force (-0.0044, 0.0038, -0.0305)
H18: at (2.332, 1.644, 5.453); force (-0.0425, 0.0237, 0.0863)
H19: at (5.132, 1.640, 3.843); force (-0.0570, -0.0067, -0.0125)
H20: at (-0.395, 4.287, 3.443); force (-0.0248, 0.0247, 0.0965)
H21: at (1.259, 4.754, -2.709); force (-0.0195, 0.0106, 0.0061)
H22: at (2.528, 2.146, -4.385); force (-0.0545, 0.0170, 0.0220)
H23: at (-2.598, 2.576, -1.994); force (-0.0120, 0.0166, 0.0085)
H24: at (-5.290, -0.687, -5.631); force (-0.0158, 0.0164, -0.0411)
H25: at (-4.498, -3.294, -3.876); force (0.0210, 0.0423, -0.0064)
H26: at (-5.467, -0.331, -2.354); force (0.0292, -0.0137, -0.0382)

# CC(=S)OCC=O

Energy above the relaxed shape: 0.0444 hartree

C1: at (0.554, -3.767, -1.900); force (-0.0001, -0.0003, -0.0004)
C2: at (1.045, -1.242, -0.732); force (-0.0026, 0.0012, 0.0001)
S3: at (3.676, -0.374, 0.607); force (0.0012, 0.0002, 0.0001)
O4: at (-1.016, 0.209, -0.945); force (0.0011, -0.0009, -0.0021)
C5: at (-0.892, 2.715, 0.039); force (-0.0003, -0.0080, -0.0134)
C6: at (-0.889, 2.727, 2.900); force (-0.0291, -0.3010, -0.1834)
O7: at (-0.730, 4.421, 3.949); force (0.0312, 0.3239, 0.2011)
H8: at (0.026, -3.514, -3.875); force (0.0001, 0.0000, 0.0003)
H9: at (-1.035, -4.663, -0.943); force (0.0001, 0.0001, 0.0000)
H10: at (2.215, -4.954, -1.762); force (0.0001, -0.0002, 0.0001)
H11: at (-2.598, 3.641, -0.635); force (-0.0002, 0.0000, 0.0002)
H12: at (0.773, 3.703, -0.656); force (0.0000, -0.0001, 0.0000)
H13: at (-1.150, 0.870, 3.813); force (-0.0017, -0.0148, -0.0027)